**Isomers of C5H9F3O4 (computed, gas phase, 298.15 K, machine-learned potential, ±0.5 kcal/mol)**

isomer	relative enthalpy (kcal/mol)
OCC[C@H](O)[C@H](O)OC(F)(F)F	3.5
CO[C@](O)(CO)COC(F)(F)F	12.1
OCCC(O)(O)COC(F)(F)F	0.0
CO[C@H](O)[C@@H](O)COC(F)(F)F	12.1
COCC(O)(O)COC(F)(F)F	12.5